Vibrations, calculated (isolated molecules, harmonic)

C=C[C@@]1(CN)[C@@H](SC)O[C@@](C=O)(CC)C[C@@H]2CCN[C@@H]21, C15H26N2O2S

Frequencies (harmonic, cm-1): 38, 56, 60, 78, 88, 94, 109, 138, 156, 162, 166, 187, 198, 213, 216, 224, 246, 251, 285, 298, 310, 315, 322, 326, 348, 373, 390, 419, 431, 485, 506, 581, 627, 655, 664, 675, 720, 745, 762, 789, 807, 813, 845, 867, 896, 904, 916, 923, 932, 950, 978, 982, 987, 1002, 1007, 1016, 1020, 1031, 1046, 1055, 1060, 1078, 1092, 1102, 1119, 1124, 1140, 1173, 1183, 1190, 1212, 1226, 1242, 1257, 1267, 1295, 1300, 1310, 1321, 1329, 1332, 1346, 1354, 1363, 1374, 1379, 1384, 1392, 1414, 1417, 1424, 1428, 1455, 1458, 1472, 1491, 1494, 1497, 1503, 1507, 1516, 1518, 1537, 1660, 1685, 1784, 2896, 2912, 2997, 2998, 3039, 3043, 3045, 3058, 3060, 3062, 3068, 3071, 3077, 3094, 3099, 3109, 3115, 3132, 3137, 3148, 3156, 3162, 3234, 3485, 3538, 3571
Zero-point energy: 1053.9 kJ/mol
Entropy at 298.15 K (vibrations below 60 cm^-1 counted as 60): 627.7 J/(mol K)
Rotational constants (GHz): 0.371, 0.317, 0.235

C=C[C@@]1(CN)CCCC[C@H]1C(C)(C)CC, C14H27N

Frequencies (harmonic, cm-1): 61, 79, 112, 129, 150, 152, 184, 206, 212, 218, 237, 262, 277, 287, 301, 321, 350, 361, 367, 381, 406, 413, 448, 468, 489, 546, 575, 585, 682, 715, 749, 807, 816, 845, 872, 883, 916, 921, 928, 935, 946, 967, 976, 1001, 1025, 1035, 1038, 1040, 1057, 1061, 1083, 1100, 1102, 1114, 1134, 1176, 1192, 1200, 1223, 1238, 1251, 1273, 1303, 1307, 1327, 1338, 1343, 1352, 1365, 1370, 1372, 1389, 1393, 1396, 1405, 1413, 1422, 1427, 1462, 1488, 1488, 1491, 1492, 1498, 1505, 1511, 1514, 1516, 1524, 1529, 1540, 1660, 1680, 3005, 3020, 3023, 3027, 3028, 3035, 3039, 3044, 3044, 3050, 3069, 3074, 3083, 3087, 3090, 3097, 3104, 3111, 3118, 3125, 3128, 3131, 3146, 3157, 3236, 3512, 3595
Zero-point energy: 1028.0 kJ/mol
Entropy at 298.15 K (vibrations below 60 cm^-1 counted as 60): 525.6 J/(mol K)
Rotational constants (GHz): 0.751, 0.501, 0.433

C=C[C@@]1(CN)COC[C@@H]1C(C)=O, C9H15NO2

Frequencies (harmonic, cm-1): 67, 90, 97, 135, 173, 196, 208, 218, 260, 277, 309, 348, 390, 404, 427, 469, 521, 592, 626, 675, 696, 736, 847, 873, 936, 938, 964, 983, 985, 1006, 1026, 1037, 1045, 1078, 1081, 1116, 1133, 1159, 1196, 1234, 1260, 1266, 1293, 1298, 1322, 1333, 1346, 1377, 1386, 1405, 1439, 1461, 1476, 1489, 1509, 1522, 1529, 1646, 1686, 1756, 2994, 2999, 3019, 3034, 3045, 3100, 3103, 3121, 3128, 3148, 3161, 3166, 3236, 3503, 3595
Zero-point energy: 614.3 kJ/mol
Entropy at 298.15 K (vibrations below 60 cm^-1 counted as 60): 453.0 J/(mol K)
Rotational constants (GHz): 1.238, 0.868, 0.715